## Bond dissociation enthalpies of CC(CC(F)F)OC(=O)Cc1ccncc1 (calculated, gas phase, 298.15 K, machine-learned potential, ±0.6 kcal/mol)

{"bond": "C-F", "radicals_formed": "CC(C[CH]F)OC(=O)Cc1ccncc1 + [F] (fluorine atom)", "bond_dissociation_enthalpy_kcal_per_mol": 120.2}
{"bond": "C-H", "radicals_formed": "CC(CC(F)F)OC(=O)Cc1[c]cncc1 + [H] (hydrogen atom)", "bond_dissociation_enthalpy_kcal_per_mol": 112.9}
{"bond": "C-H", "radicals_formed": "CC(CC(F)F)OC(=O)Cc1c[c]ncc1 + [H] (hydrogen atom)", "bond_dissociation_enthalpy_kcal_per_mol": 107.2}
{"bond": "C-H", "radicals_formed": "[CH2]C(CC(F)F)OC(=O)Cc1ccncc1 + [H] (hydrogen atom)", "bond_dissociation_enthalpy_kcal_per_mol": 102.9}
{"bond": "C-H", "radicals_formed": "CC([CH]C(F)F)OC(=O)Cc1ccncc1 + [H] (hydrogen atom)", "bond_dissociation_enthalpy_kcal_per_mol": 102.0}
{"bond": "C-H", "radicals_formed": "CC(C[C](F)F)OC(=O)Cc1ccncc1 + [H] (hydrogen atom)", "bond_dissociation_enthalpy_kcal_per_mol": 101.3}
{"bond": "C-O", "radicals_formed": "CC([O])CC(F)F + O=[C]Cc1ccncc1", "bond_dissociation_enthalpy_kcal_per_mol": 100.6}
{"bond": "C-H", "radicals_formed": "C[C](CC(F)F)OC(=O)Cc1ccncc1 + [H] (hydrogen atom)", "bond_dissociation_enthalpy_kcal_per_mol": 99.2}
{"bond": "C-C", "radicals_formed": "[CH2]C(=O)OC(C)CC(F)F + [c]1ccncc1", "bond_dissociation_enthalpy_kcal_per_mol": 97.2}
{"bond": "C-C", "radicals_formed": "[CH2]C(C)OC(=O)Cc1ccncc1 + F[CH]F", "bond_dissociation_enthalpy_kcal_per_mol": 96.0}
{"bond": "C-C", "radicals_formed": "C[CH]OC(=O)Cc1ccncc1 + [CH2]C(F)F", "bond_dissociation_enthalpy_kcal_per_mol": 90.8}
{"bond": "C-C", "radicals_formed": "[CH3] (methyl radical) + O=C(Cc1ccncc1)O[CH]CC(F)F", "bond_dissociation_enthalpy_kcal_per_mol": 90.5}
{"bond": "C-O", "radicals_formed": "C[CH]CC(F)F + [O]C(=O)Cc1ccncc1", "bond_dissociation_enthalpy_kcal_per_mol": 90.5}
{"bond": "C-H", "radicals_formed": "CC(CC(F)F)OC(=O)[CH]c1ccncc1 + [H] (hydrogen atom)", "bond_dissociation_enthalpy_kcal_per_mol": 85.2}
{"bond": "C-C", "radicals_formed": "CC(CC(F)F)O[C]=O + [CH2]c1ccncc1", "bond_dissociation_enthalpy_kcal_per_mol": 80.4}